**Computed conformers (isolated molecules, atoms numbered as in the SMILES, hydrogens last, machine-learned potential, ±0.004 eV)**

O[C@H](/C=C\Cc1ccccc1)[C@@H]1CO1

{"conformer": "1", "shape": "H15-O1-C2-C3 162°; O1-C2-C3-C4 141°; C3-C4-C5-C6 68°; C4-C5-C6-C7 -127°; O1-C2-C12-C13 34°; hydrogen bond O1-H···O14 2.15 Å", "delta_e_ev": 0.000}
{"conformer": "2", "shape": "H15-O1-C2-C3 162°; O1-C2-C3-C4 132°; C3-C4-C5-C6 -112°; C4-C5-C6-C7 56°; O1-C2-C12-C13 34°; hydrogen bond O1-H···O14 2.17 Å", "delta_e_ev": 0.007}
{"conformer": "3", "shape": "H15-O1-C2-C3 164°; O1-C2-C3-C4 134°; C3-C4-C5-C6 104°; C4-C5-C6-C7 -95°; O1-C2-C12-C13 32°; hydrogen bond O1-H···O14 2.20 Å", "delta_e_ev": 0.016}
{"conformer": "4", "shape": "H15-O1-C2-C3 163°; O1-C2-C3-C4 1°; C3-C4-C5-C6 -102°; C4-C5-C6-C7 -78°; O1-C2-C12-C13 35°; hydrogen bond O1-H···O14 2.13 Å", "delta_e_ev": 0.066}

COc1nc2ccc(C(F)(F)F)cc2[nH]1

{"conformer": "1", "shape": "C1-O2-C3-N4 0°; C7-C8-C9-F10 -87°", "delta_e_ev": 0.000}
{"conformer": "2", "shape": "C1-O2-C3-N4 180°; C7-C8-C9-F10 154°", "delta_e_ev": 0.279}

COC(=O)C[C@H](F)CC(=O)O

{"conformer": "1", "shape": "C1-O2-C3-O4 0°; O2-C3-C5-C6 -121°; C3-C5-C6-F7 61°; C5-C6-C8-C9 -67°; C6-C8-C9-O10 -2°", "delta_e_ev": 0.000}
{"conformer": "2", "shape": "C1-O2-C3-O4 0°; O2-C3-C5-C6 176°; C3-C5-C6-F7 -171°; C5-C6-C8-C9 -174°; C6-C8-C9-O10 25°", "delta_e_ev": 0.008}
{"conformer": "3", "shape": "C1-O2-C3-O4 -1°; O2-C3-C5-C6 153°; C3-C5-C6-F7 -67°; C5-C6-C8-C9 -71°; C6-C8-C9-O10 3°", "delta_e_ev": 0.010}
{"conformer": "4", "shape": "C1-O2-C3-O4 0°; O2-C3-C5-C6 -180°; C3-C5-C6-F7 -170°; C5-C6-C8-C9 175°; C6-C8-C9-O10 -134°", "delta_e_ev": 0.025}
{"conformer": "5", "shape": "C1-O2-C3-O4 -3°; O2-C3-C5-C6 -161°; C3-C5-C6-F7 -161°; C5-C6-C8-C9 -61°; C6-C8-C9-O10 88°", "delta_e_ev": 0.027}

COCCc1cccc(C2CC2)c1

{"conformer": "1", "shape": "C1-O2-C3-C4 -175°; O2-C3-C4-C5 70°; C3-C4-C5-C6 104°; C8-C9-C10-C11 36°", "delta_e_ev": 0.000}
{"conformer": "2", "shape": "C1-O2-C3-C4 176°; O2-C3-C4-C5 -69°; C3-C4-C5-C6 77°; C8-C9-C10-C11 35°", "delta_e_ev": 0.003}
{"conformer": "3", "shape": "C1-O2-C3-C4 -180°; O2-C3-C4-C5 180°; C3-C4-C5-C6 -90°; C8-C9-C10-C11 125°", "delta_e_ev": 0.026}
{"conformer": "4", "shape": "C1-O2-C3-C4 -180°; O2-C3-C4-C5 180°; C3-C4-C5-C6 -90°; C8-C9-C10-C11 -56°", "delta_e_ev": 0.026}
{"conformer": "5", "shape": "C1-O2-C3-C4 178°; O2-C3-C4-C5 -67°; C3-C4-C5-C6 -97°; C8-C9-C10-C11 129°", "delta_e_ev": 0.035}

O=C(OCCc1nn[nH]n1)c1ccccc1

{"conformer": "1", "shape": "O1-C2-O3-C4 -2°; C2-O3-C4-C5 -80°; O3-C4-C5-C6 -57°; C4-C5-C6-N7 -66°; O1-C2-C11-C12 -3°", "delta_e_ev": 0.000}
{"conformer": "2", "shape": "O1-C2-O3-C4 -3°; C2-O3-C4-C5 -179°; O3-C4-C5-C6 59°; C4-C5-C6-N7 -98°; O1-C2-C11-C12 -4°", "delta_e_ev": 0.017}
{"conformer": "3", "shape": "O1-C2-O3-C4 -3°; C2-O3-C4-C5 -96°; O3-C4-C5-C6 64°; C4-C5-C6-N7 -88°; O1-C2-C11-C12 -4°", "delta_e_ev": 0.025}
{"conformer": "4", "shape": "O1-C2-O3-C4 0°; C2-O3-C4-C5 -81°; O3-C4-C5-C6 -172°; C4-C5-C6-N7 64°; O1-C2-C11-C12 -2°", "delta_e_ev": 0.029}
{"conformer": "5", "shape": "O1-C2-O3-C4 0°; C2-O3-C4-C5 179°; O3-C4-C5-C6 178°; C4-C5-C6-N7 -86°; O1-C2-C11-C12 0°", "delta_e_ev": 0.043}

O=C(Cc1csnn1)[C@H]1O[C@H]2SCCC[C@]23CCC[C@H]13

{"conformer": "1", "shape": "O1-C2-C3-C4 21°; C2-C3-C4-C5 -44°; O1-C2-C9-O10 154°; O10 on C11 axial; C17 on C16 axial; C20 on C16 equatorial", "delta_e_ev": 0.000}
{"conformer": "2", "shape": "O1-C2-C3-C4 -123°; C2-C3-C4-C5 -95°; O1-C2-C9-O10 -147°; O10 on C11 axial; C17 on C16 axial; C20 on C16 equatorial", "delta_e_ev": 0.015}
{"conformer": "3", "shape": "O1-C2-C3-C4 -10°; C2-C3-C4-C5 47°; O1-C2-C9-O10 -151°; O10 on C11 equatorial; C17 on C16 equatorial; C20 on C16 axial", "delta_e_ev": 0.075}
{"conformer": "4", "shape": "O1-C2-C3-C4 -131°; C2-C3-C4-C5 -121°; O1-C2-C9-O10 -152°; O10 on C11 equatorial; C17 on C16 equatorial; C20 on C16 axial", "delta_e_ev": 0.082}
{"conformer": "5", "shape": "O1-C2-C3-C4 -142°; C2-C3-C4-C5 -111°; O1-C2-C9-O10 -30°; O10 on C11 axial; C17 on C16 axial; C20 on C16 equatorial", "delta_e_ev": 0.108}